## Geometry of CS(=O)(=O)[C@@H]1CCCC[C@@H]1C(=O)O[C@@H]1C[C@@H]2CN(CN)CO[C@H]21, C15H26N2O5S, calculated (isolated molecules, Å, at the energy minimum)

Rotational constants (GHz): 0.534, 0.137, 0.122

49
CS(=O)(=O)[C@@H]1CCCC[C@@H]1C(=O)O[C@@H]1C[C@@H]2CN(CN)CO[C@H]21
C 1.37 -2.43 -1.11
S -0.11 -2.72 -0.20
O -0.94 -1.55 -0.33
O -0.63 -3.99 -0.61
C 0.43 -2.87 1.54
C -0.15 -4.13 2.18
C -1.63 -3.99 2.52
C -1.87 -2.78 3.41
C -1.37 -1.50 2.74
C 0.10 -1.62 2.38
C 0.71 -0.40 1.72
O 1.82 -0.40 1.23
O -0.09 0.67 1.72
C 0.38 1.74 0.90
C -0.63 2.90 0.73
C -0.07 3.03 -0.71
C -0.69 3.30 -2.06
N 0.26 2.76 -3.06
C 1.38 3.65 -3.35
N 1.03 4.79 -4.17
C 0.64 1.39 -2.81
O 1.23 1.12 -1.52
C 0.26 1.55 -0.61
H 2.06 -3.26 -0.94
H 1.05 -2.41 -2.15
H 1.80 -1.48 -0.81
H 1.52 -2.96 1.46
H 0.03 -4.98 1.54
H 0.42 -4.29 3.11
H -2.20 -3.88 1.59
H -1.98 -4.90 3.00
H -2.93 -2.68 3.64
H -1.35 -2.92 4.36
H -1.50 -0.64 3.40
H -1.95 -1.30 1.84
H 0.67 -1.75 3.30
H 1.36 2.07 1.21
H -0.54 3.75 1.40
H -1.65 2.52 0.75
H 0.88 3.58 -0.63
H -0.87 4.35 -2.28
H -1.64 2.77 -2.16
H 1.85 4.04 -2.44
H 2.12 3.06 -3.87
H 0.48 4.48 -4.96
H 0.49 5.47 -3.66
H -0.26 0.77 -2.89
H 1.38 1.09 -3.54
H -0.67 0.98 -0.77